**Calculated electron affinities of radicals (gas phase, 298.15 K, machine-learned potential, ±0.02 eV)**

{"radical": "FC1=CC=N[N]1", "anion": "Fc1ccn[n-]1", "electron_affinity_ev": 3.083}
{"radical": "N#C[CH]c1cc(-c2ccc([N+](=O)[O-])cc2)[nH]n1", "anion": "N#C[CH-]c1cc(-c2ccc([N+](=O)[O-])cc2)[nH]n1", "electron_affinity_ev": 2.173}
{"radical": "N#CCC1=N[N]C(c2ccc([N+](=O)[O-])cc2)=C1", "anion": "N#CCc1cc(-c2ccc([N+](=O)[O-])cc2)[n-]n1", "electron_affinity_ev": 3.812}
{"radical": "N#C[CH]c1cc(C2CO2)[nH]n1", "anion": "N#C[CH-]c1cc(C2CO2)[nH]n1", "electron_affinity_ev": 1.802}
{"radical": "N#CCC1=N[N]C(C2CO2)=C1", "anion": "N#CCc1cc(C2CO2)[n-]n1", "electron_affinity_ev": 3.453}
{"radical": "N#C[CH]c1cc(C=O)[nH]n1", "anion": "N#C[CH-]c1cc(C=O)[nH]n1", "electron_affinity_ev": 2.131}
{"radical": "N#CCC1=N[N]C(C=O)=C1", "anion": "N#CCc1cc(C=O)[n-]n1", "electron_affinity_ev": 4.025}
{"radical": "N#C[CH]c1cc(Cc2ccccc2)[nH]n1", "anion": "N#C[CH-]c1cc(Cc2ccccc2)[nH]n1", "electron_affinity_ev": 1.713}
{"radical": "N#CCC1=N[N]C(Cc2ccccc2)=C1", "anion": "N#CCc1cc(Cc2ccccc2)[n-]n1", "electron_affinity_ev": 3.360}
{"radical": "N#CC1=N[N]C(C(F)F)=C1", "anion": "N#Cc1cc(C(F)F)[n-]n1", "electron_affinity_ev": 4.317}
{"radical": "N#CC1=N[N]C(C2CO2)=C1", "anion": "N#Cc1cc(C2CO2)[n-]n1", "electron_affinity_ev": 3.898}
{"radical": "N#Cc1cc(C[O])n[nH]1", "anion": "N#Cc1cc(C[O-])n[nH]1", "electron_affinity_ev": 2.420}
{"radical": "N#CC1=CC(CO)=N[N]1", "anion": "N#Cc1cc(CO)n[n-]1", "electron_affinity_ev": 3.985}